# Acidities (computed, isolated molecules, 298.15 K, ±0.5 kcal/mol)

## CCc1ccc(CO)o1

| ion formed | atom | deprotonation enthalpy (kcal/mol) |
| --- | --- | --- |
| CCc1ccc(C[O-])o1 | O | 371.5 |

## CC(=O)NNC(=O)NC1CCC1

| ion formed | atom | deprotonation enthalpy (kcal/mol) |
| --- | --- | --- |
| CC(=O)N[N-]C(=O)NC1CCC1 | N | 340.4 |
| CC(=O)[N-]NC(=O)NC1CCC1 | N | 345.2 |
| CC(=O)NNC(=O)[N-]C1CCC1 | N | 347.6 |
| [CH2-]C(=O)NNC(=O)NC1CCC1 | C | 361.0 |